Calculated bonds broken and formed (isolated molecules, 298.15 K, bond dissociation enthalpies in kJ/mol, ±2 kJ/mol)

CC(=O)C1CCCC(C(=O)O)O1 + chlorine, ClCl -> CC(=O)C1CC(Cl)CC(C(=O)O)O1 + hydrogen chloride, Cl: ΔH -127.7 kJ/mol
  broken: C-H in CC(=O)C1CCCC(C(=O)O)O1 416.6, Cl-Cl in chlorine, ClCl 242.0
  formed: C-Cl in CC(=O)C1CC(Cl)CC(C(=O)O)O1 355.2, H-Cl in hydrogen chloride, Cl 431.1